**Calculated reaction enthalpies from bond strengths (isolated molecules, 298.15 K, bond dissociation enthalpies in kcal/mol, machine-learned potential, ±0.5 kcal/mol)**

NC1=CC([N+](=O)[O-])C1 + [H][H] -> O=[N+]([O-])C1C=CC1 + N: ΔH -5.7 kcal/mol
  broken: C-N in NC1=CC([N+](=O)[O-])C1 110.7, H-H in [H][H] 104.1
  formed: C-H in O=[N+]([O-])C1C=CC1 113.3, N-H in N 107.2

NC1C=CC1 + OO -> OC1C=CC1 + NO: ΔH -22.4 kcal/mol
  broken: C-N in NC1C=CC1 78.2, O-O in OO 50.1
  formed: C-O in OC1C=CC1 87.1, N-O in NO 63.6

NCC1C=CC1 + ClCl -> Cl + NCC1C=CC1Cl: ΔH -31.3 kcal/mol
  broken: H-C in NCC1C=CC1 90.8, Cl-Cl in ClCl 57.8
  formed: H-Cl in Cl 103.0, C-Cl in NCC1C=CC1Cl 76.9